# Heats of reaction, computed (isolated molecules, 298.15 K, machine-learned potential, ±3 kJ/mol)

| reaction | heat of reaction (kJ/mol) |
| --- | --- |
| CP(C)c1ncsn1 + ClCl (chlorine) ⇌ CP(CCl)c1ncsn1 + Cl (hydrogen chloride) | -112 |
| CP(C)c1ncsn1 + ClCl (chlorine) ⇌ CP(C)c1nsc(Cl)n1 + Cl (hydrogen chloride) | -111 |
| CP(C)c1nn[nH]n1 + ClCl (chlorine) ⇌ CP(CCl)c1nn[nH]n1 + Cl (hydrogen chloride) | -111 |
| CP(C)c1nnn[nH]1 + ClCl (chlorine) ⇌ CP(CCl)c1nnn[nH]1 + Cl (hydrogen chloride) | -107 |
| CP(C)c1nnns1 + ClCl (chlorine) ⇌ CP(CCl)c1nnns1 + Cl (hydrogen chloride) | -111 |
| CP(C)c1nnon1 + ClCl (chlorine) ⇌ CP(CCl)c1nnon1 + Cl (hydrogen chloride) | -104 |
| CP(C)n1cnc(F)n1 + O[N+](=O)[O-] (nitric acid) ⇌ CP(C)n1nc(F)nc1[N+](=O)[O-] + O (water) | -75 |
| CP(C)n1cnc(F)n1 + ClCl (chlorine) ⇌ CP(CCl)n1cnc(F)n1 + Cl (hydrogen chloride) | -102 |